Conformers, computed (gas phase, atoms numbered as in the SMILES, hydrogens last, ±0.004 eV)

C1CC[C@]23CCCO[C@H]2CSC[C@H]3C1:

conformer: shape | energy above the lowest (eV)
1: C5 on C4 axial; C9 on C4 equatorial; C12 on C13 equatorial; C3 on C4 axial; C13 on C4 equatorial; C10 on C9 axial; C3 on C4 equatorial; C5 on C4 axial; O8 on C9 equatorial; C14 on C13 equatorial | 0.000
2: differs in other angles | 0.228

C1CC[C@]23CCCO[C@H]2CSC[C@@H]3C1:

1: differs in other angles | 0.000
2: differs in other angles | 0.044
3: differs in other angles | 0.125
4: differs in other angles | 0.190
5: differs in other angles | 0.300

C1CC[C@]23CCCO[C@@H]2CSC[C@H]3C1:

1: differs in other angles | 0.000
2: differs in other angles | 0.212